**Calculated reaction energies (isolated molecules, 298.15 K, ±0.03 eV)**

reaction	type	reaction enthalpy (eV)	ΔG (eV)
CN(C)C1CCCC(C=O)C1 + hydrogen peroxide, OO → CN(C)C1CCCC(C(=O)O)C1 + water, O	oxidation of the C(=O)-H group with hydrogen peroxide	-3.847	-3.780
Cc1ccc(N2CCN=N2)cc1 + nitric acid, O[N+](=O)[O-] → Cc1ccc(N2CCN=N2)c([N+](=O)[O-])c1 + water, O	nitration of the aromatic ring with nitric acid	-1.078	-1.008